## Reaction enthalpies from bond strengths, calculated (isolated molecules, 298.15 K, bond dissociation enthalpies in kcal/mol, from a machine-learned potential, ±0.6 kcal/mol)

Nc1ccc(C=CC=C=O)cc1 + hydrogen chloride (Cl) → Nc1ccc(Cl)cc1 + C=CC=C=O
Broken: C-C in Nc1ccc(C=CC=C=O)cc1 118.9, Cl-H in hydrogen chloride (Cl) 103.0
Formed: C-Cl in Nc1ccc(Cl)cc1 97.6, C-H in C=CC=C=O 112.3
ΔH = 221.9 - 209.9 = 12.0 kcal/mol

CCc1ccc(C(C)(C)C)cc1Cl + hydrogen sulfide (S) → methanethiol (CS) + Cc1ccc(C(C)(C)C)cc1Cl
Broken: C-C in CCc1ccc(C(C)(C)C)cc1Cl 77.7, S-H in hydrogen sulfide (S) 90.9
Formed: C-S in methanethiol (CS) 74.4, C-H in Cc1ccc(C(C)(C)C)cc1Cl 90.1
ΔH = 168.6 - 164.5 = 4.1 kcal/mol

CS(=O)(=O)c1cccnc1CN + bromine (BrBr) → NCBr + CS(=O)(=O)c1cccnc1Br
Broken: C-C in CS(=O)(=O)c1cccnc1CN 93.5, Br-Br in bromine (BrBr) 46.0
Formed: C-Br in NCBr 68.1, C-Br in CS(=O)(=O)c1cccnc1Br 75.1
ΔH = 139.5 - 143.2 = -3.7 kcal/mol